Calculated positions (Å), relaxed molecules. Atoms in the order of the SMILES, hydrogens last

FC(F)(F)c1ccc(-c2ccc(Cl)cc2)s1

atom x y z
F1 1.748 1.361 -4.616
C2 2.289 1.112 -3.422
F3 3.168 0.114 -3.576
F4 2.997 2.193 -3.070
C5 1.236 0.779 -2.424
C6 -0.114 0.850 -2.611
C7 -0.833 0.476 -1.448
C8 -0.016 0.129 -0.401
C9 -0.406 -0.308 0.942
C10 0.393 -1.183 1.683
C11 0.011 -1.594 2.953
C12 -1.185 -1.132 3.485
Cl13 -1.670 -1.645 5.063
C14 -1.997 -0.263 2.768
C15 -1.600 0.150 1.505
S16 1.644 0.267 -0.839
H17 -0.564 1.147 -3.544
H18 -1.910 0.435 -1.392
H19 1.313 -1.562 1.259
H20 0.629 -2.272 3.522
H21 -2.919 0.094 3.204
H22 -2.216 0.849 0.957

Bonds of each atom but hydrogen, with their lengths:
F1: C2 1.334
C2: F1 1.334, F3 1.339, F4 1.339, C5 1.489
F3: C2 1.339
F4: C2 1.339
C5: C2 1.489, C6 1.365, S16 1.715
C6: C5 1.365, C7 1.418, H17 1.078
C7: C6 1.418, C8 1.373, H18 1.079
C8: C7 1.373, C9 1.465, S16 1.722
C9: C8 1.465, C10 1.398, C15 1.397
C10: C9 1.398, C11 1.388, H19 1.082
C11: C10 1.388, C12 1.388, H20 1.080
C12: C11 1.388, Cl13 1.729, C14 1.389
Cl13: C12 1.729
C14: C12 1.389, C15 1.387, H21 1.081
C15: C9 1.397, C14 1.387, H22 1.081
S16: C5 1.715, C8 1.722

Aromatic bonds: C5:C6, C5:S16, C6:C7, C7:C8, C8:S16, C9:C10, C9:C15, C10:C11, C11:C12, C12:C14, C14:C15

CC(=O)/C=C/C(C)C

atom x y z
C1 -1.278 -2.454 -1.252
C2 0.045 -2.540 -0.530
O3 0.636 -3.599 -0.431
C4 0.625 -1.317 0.063
C5 0.058 -0.106 0.010
C6 0.637 1.138 0.607
C7 0.901 2.172 -0.485
C8 -0.311 1.704 1.663
H9 -2.056 -2.080 -0.587
H10 -1.208 -1.769 -2.096
H11 -1.545 -3.444 -1.606
H12 1.575 -1.465 0.562
H13 -0.895 0.016 -0.497
H14 1.585 0.878 1.085
H15 1.325 3.080 -0.058
H16 1.593 1.789 -1.235
H17 -0.029 2.441 -0.988
H18 -1.271 1.963 1.213
H19 0.107 2.609 2.105
H20 -0.492 0.984 2.459

Bonds of each atom but hydrogen, with their lengths:
C1: C2 1.510, H9 1.090, H10 1.089, H11 1.085
C2: C1 1.510, O3 1.217, C4 1.478
O3: C2 1.217
C4: C2 1.478, C5 1.338, H12 1.083
C5: C4 1.338, C6 1.496, H13 1.086
C6: C5 1.496, C7 1.527, C8 1.528, H14 1.093
C7: C6 1.527, H15 1.089, H16 1.090, H17 1.091
C8: C6 1.528, H18 1.091, H19 1.090, H20 1.088

Double bonds: C2=O3, C4=C5

C4=C5 E: C2 and C6 on opposite sides